**Electron affinities of radicals, computed (gas phase, 298.15 K, ±0.5 kcal/mol)**

radical	anion	electron affinity (kcal/mol)
[CH2]C(=O)c1sncc1C	[CH2-]C(=O)c1sncc1C	56.2
[CH2]C(=O)c1snnc1Cl	[CH2-]C(=O)c1snnc1Cl	66.6